Conformers, computed (gas phase, atoms numbered as in the SMILES, hydrogens last, from a machine-learned potential, ±0.004 eV):

O=C(O)N(c1ccncn1)c1cccnc1/C=N/c1ccccc1:

conformer,shape,energy above the lowest (eV)
1,O1-C2-O3-H25 -177°; O1-C2-N4-C5 169°; C2-N4-C5-C6 -168°; C2-N4-C11-C12 -100°; N15-C16-C17-N18 -174°; hydrogen bond O3-H···N10 1.64 Å,0.000
2,O1-C2-O3-H25 177°; O1-C2-N4-C5 -171°; C2-N4-C5-C6 171°; C2-N4-C11-C12 92°; N15-C16-C17-N18 172°; hydrogen bond O3-H···N10 1.65 Å,0.006
3,O1-C2-O3-H25 -2°; O1-C2-N4-C5 10°; C2-N4-C5-C6 -13°; C2-N4-C11-C12 103°; N15-C16-C17-N18 -179°,0.115
4,O1-C2-O3-H25 2°; O1-C2-N4-C5 -12°; C2-N4-C5-C6 8°; C2-N4-C11-C12 -98°; N15-C16-C17-N18 176°,0.119

O=C(O)N(c1ccncn1)c1cccnc1/C=N\c1ccccc1:

conformer,shape,energy above the lowest (eV)
1,O1-C2-O3-H25 178°; O1-C2-N4-C5 -179°; C2-N4-C5-C6 -177°; C2-N4-C11-C12 -112°; N15-C16-C17-N18 -118°; hydrogen bond O3-H···N10 1.63 Å,0.000
2,O1-C2-O3-H25 3°; O1-C2-N4-C5 10°; C2-N4-C5-C6 11°; C2-N4-C11-C12 -119°; N15-C16-C17-N18 -127°,0.168
3,O1-C2-O3-H25 -178°; O1-C2-N4-C5 179°; C2-N4-C5-C6 179°; C2-N4-C11-C12 -94°; N15-C16-C17-N18 -44°; hydrogen bond O3-H···N10 1.65 Å,0.186

O=C(O)N(c1nnc(F)s1)S(=O)(=O)[C@]1(CO)CS[C@](S)(CO)C1:

conformer,shape,energy above the lowest (eV)
1,O1-C2-O3-H24 -2°; O1-C2-N4-C5 166°; C2-N4-C5-N6 -81°; C2-N4-S11-O12 -28°; N4-S11-C14-C15 -57°; hydrogen bond O16-H···O1 2.11 Å,0.000
2,O1-C2-O3-H24 2°; O1-C2-N4-C5 -172°; C2-N4-C5-N6 84°; C2-N4-S11-O12 173°; N4-S11-C14-C15 -50°; hydrogen bond O16-H···N6 1.97 Å,0.012
3,O1-C2-O3-H24 -1°; O1-C2-N4-C5 174°; C2-N4-C5-N6 -87°; C2-N4-S11-O12 -33°; N4-S11-C14-C15 -59°,0.134
4,O1-C2-O3-H24 171°; O1-C2-N4-C5 -5°; C2-N4-C5-N6 102°; C2-N4-S11-O12 32°; N4-S11-C14-C15 57°; hydrogen bond O3-H···O12 1.73 Å,0.172
5,O1-C2-O3-H24 -5°; O1-C2-N4-C5 -11°; C2-N4-C5-N6 -86°; C2-N4-S11-O12 -155°; N4-S11-C14-C15 49°,0.177